**Computed geometry and vibrations (gas phase, Å, at the energy minimum)**

C=C[C@H](CO)c1nc2c(n1CO)[C@H]1[C@H](CCC2)SC[C@@H]1C(N)=O, C16H23N3O3S:

46
C=C[C@H](CO)c1nc2c(n1CO)[C@H]1[C@H](CCC2)SC[C@@H]1C(N)=O
H 2.538 -2.453 2.214
H 0.718 -1.658 -2.210
H 2.327 -3.592 -2.737
H -0.578 -0.459 -2.205
C 2.456 -2.239 -0.343
H -2.255 -0.779 2.258
N -2.761 2.301 -2.412
H -2.697 2.094 3.057
O -0.835 1.744 -3.436
H -2.395 -0.062 3.849
C 1.868 -4.108 -1.902
H 1.393 -4.105 0.143
O 1.309 0.243 -2.636
H -3.495 1.172 1.797
H 0.736 0.892 -3.078
C 1.433 -1.307 0.241
C -1.217 1.213 0.001
C 0.203 -0.219 1.637
H 4.069 -1.423 0.826
H -3.253 2.264 -3.286
C 1.846 -3.571 -0.683
C -0.189 0.191 0.387
O 3.235 -3.020 1.851
S -2.334 3.567 0.601
C -1.609 2.036 1.244
H -0.064 0.997 3.407
H -2.123 0.724 -0.373
C -0.428 0.065 2.966
H 2.860 -1.788 -1.254
H -3.217 2.645 -1.581
C -1.955 0.079 2.862
C -2.525 1.370 2.258
C 0.467 -0.633 -1.950
N 1.218 -1.144 1.530
C -1.434 2.068 -2.415
C 3.621 -2.406 0.645
H 0.334 2.086 -1.280
H 4.374 -3.047 0.188
C -0.725 2.234 -1.083
H -0.112 -0.735 3.634
H -0.061 3.994 0.004
C -0.942 3.664 -0.544
N 0.595 -0.534 -0.504
H -1.150 4.383 -1.333
H 1.438 -5.080 -2.096
H -0.684 2.337 1.742

Harmonic vibrations (cm^-1): 32, 36, 57, 69, 83, 101, 120, 134, 140, 152, 167, 181, 193, 202, 222, 249, 258, 286, 301, 305, 324, 339, 354, 386, 393, 415, 419, 436, 453, 491, 529, 553, 582, 634, 654, 659, 670, 691, 705, 710, 742, 754, 765, 779, 784, 812, 843, 858, 888, 897, 907, 939, 944, 956, 966, 978, 1001, 1024, 1042, 1044, 1044, 1081, 1098, 1100, 1114, 1122, 1135, 1151, 1166, 1171, 1187, 1206, 1230, 1236, 1248, 1253, 1270, 1276, 1286, 1288, 1308, 1317, 1319, 1336, 1340, 1362, 1374, 1382, 1387, 1397, 1400, 1408, 1425, 1449, 1461, 1467, 1473, 1484, 1490, 1492, 1497, 1506, 1508, 1534, 1542, 1613, 1627, 1685, 1730, 3006, 3007, 3025, 3031, 3042, 3045, 3045, 3066, 3073, 3074, 3094, 3096, 3098, 3111, 3130, 3132, 3135, 3174, 3231, 3533, 3594, 3660, 3700
Zero-point energy: 10.581 eV
Entropy at 298.15 K (vibrations below 60 cm^-1 counted as 60): 633.6 J/(mol K)
Rotational constants (GHz): 0.384, 0.176, 0.134

C=C[C@H](CO)c1nc2c(n1CO)[C@H]1[C@@H](CCC2)SC[C@H]1C(N)=O, C16H23N3O3S:

46
C=C[C@H](CO)c1nc2c(n1CO)[C@H]1[C@@H](CCC2)SC[C@H]1C(N)=O
C 1.800 -0.271 0.604
H 0.171 2.793 -2.758
C -2.580 -0.692 -0.187
H -0.811 3.965 -1.902
H -2.673 -1.251 -3.507
H -2.409 -1.524 0.496
N 1.939 0.921 0.062
H 4.960 -1.556 0.418
O -1.235 -2.000 -1.666
C -0.260 0.465 0.252
H -4.317 -0.226 0.994
C 0.665 1.397 -0.150
C 4.163 -0.867 0.143
H -3.612 -0.153 -2.544
H -4.723 -0.863 -0.605
C 3.197 -2.019 3.350
H -0.964 -1.572 1.841
C -1.758 0.546 0.274
H 3.926 1.026 0.117
O 0.014 -2.912 0.593
N 0.488 -0.590 0.767
H -2.183 2.660 0.057
H -0.432 -2.669 -0.241
C 3.247 -1.018 2.472
H 2.908 -3.018 3.048
C -4.027 -0.234 -0.055
C -0.431 2.943 -1.860
H 3.550 -0.027 2.786
O 4.662 0.436 0.337
C 0.450 2.801 -0.617
C -2.282 1.754 -0.540
H -2.084 0.700 1.311
H -1.237 0.996 -2.264
N -2.983 -0.939 -2.603
H 3.903 -1.039 -0.906
C 0.019 -1.798 1.423
S -4.085 1.457 -0.723
C 2.931 -1.171 1.009
H 0.010 3.376 0.201
H 0.693 -2.009 2.249
C -1.598 1.957 -1.900
H 3.455 -1.868 4.388
H 2.635 -2.205 0.813
H 1.430 3.238 -0.801
H -2.336 2.307 -2.622
C -2.197 -1.249 -1.552

Harmonic vibrations (cm^-1): 31, 42, 63, 74, 88, 109, 116, 120, 150, 158, 168, 177, 195, 204, 216, 249, 262, 284, 306, 310, 318, 324, 346, 374, 387, 421, 448, 492, 496, 533, 539, 556, 589, 627, 637, 663, 680, 710, 721, 730, 732, 755, 761, 769, 780, 799, 831, 856, 873, 887, 906, 913, 939, 946, 977, 980, 1007, 1025, 1038, 1046, 1055, 1074, 1098, 1111, 1122, 1130, 1136, 1150, 1167, 1176, 1182, 1188, 1223, 1230, 1245, 1255, 1270, 1280, 1291, 1301, 1315, 1317, 1324, 1332, 1338, 1344, 1366, 1382, 1394, 1400, 1404, 1410, 1424, 1444, 1461, 1470, 1487, 1491, 1497, 1499, 1505, 1508, 1508, 1543, 1546, 1611, 1631, 1685, 1732, 2988, 3010, 3028, 3038, 3038, 3051, 3055, 3069, 3077, 3081, 3098, 3098, 3104, 3111, 3129, 3130, 3135, 3174, 3231, 3520, 3533, 3668, 3684
Zero-point energy: 10.590 eV
Entropy at 298.15 K (vibrations below 60 cm^-1 counted as 60): 629.6 J/(mol K)
Rotational constants (GHz): 0.437, 0.169, 0.144

C=C[C@H](CO)c1nnns1, C5H7N3OS:

17
C=C[C@H](CO)c1nnns1
S -2.354 -0.838 0.393
H 0.011 1.389 0.422
H 2.251 0.726 -0.410
C -0.710 -0.566 0.727
N -1.308 -2.084 2.220
H 1.832 -0.975 -0.169
C -0.624 1.521 -2.096
H 1.589 -0.450 2.046
N -0.307 -1.311 1.727
H -0.765 2.455 -1.568
O 2.075 0.199 1.525
H -0.046 -0.491 -2.020
C -0.180 0.434 -1.470
H -0.855 1.507 -3.151
C 1.655 0.043 0.193
N -2.438 -1.957 1.642
C 0.176 0.399 -0.011

Harmonic vibrations (cm^-1): 30, 70, 144, 157, 188, 220, 324, 342, 405, 492, 547, 567, 609, 656, 666, 735, 746, 929, 954, 958, 994, 1019, 1047, 1074, 1102, 1166, 1192, 1233, 1265, 1288, 1322, 1340, 1397, 1448, 1462, 1469, 1511, 1692, 3013, 3049, 3109, 3145, 3153, 3242, 3762
Zero-point energy: 3.424 eV
Entropy at 298.15 K (vibrations below 60 cm^-1 counted as 60): 406.8 J/(mol K)
Rotational constants (GHz): 1.598, 1.026, 0.651

C=C[C@H](COC(F)(F)F)c1nnc(OC(F)(F)F)nc1C, C10H9F6N3O2:

30
C=C[C@H](COC(F)(F)F)c1nnc(OC(F)(F)F)nc1C
C 0.186 0.226 -0.255
F -3.174 4.699 -2.369
C 0.527 1.199 2.081
H 4.135 -1.538 -1.376
F -0.867 -4.094 1.862
H 0.180 0.307 2.602
C 0.071 -2.239 -0.029
H 1.617 1.164 2.057
H 3.668 -1.475 0.411
H -0.395 -2.312 -1.008
C -0.029 1.250 0.695
O -1.969 3.393 -1.167
H 0.209 2.083 2.624
C -1.229 2.286 -0.882
H 0.626 -3.151 0.180
H 1.418 -0.962 1.027
O -1.014 -2.088 0.911
C 2.101 -1.187 -0.971
C -2.530 3.546 -2.405
F -1.898 -2.473 2.839
C 3.367 -1.412 -0.627
C -0.883 -2.772 2.050
N -1.069 1.366 -1.806
H 1.815 -1.122 -2.014
N -0.755 2.302 0.361
C 0.990 -1.022 0.028
F -1.622 3.603 -3.366
F -3.397 2.590 -2.690
F 0.255 -2.471 2.703
N -0.335 0.304 -1.466

Harmonic vibrations (cm^-1): 16, 25, 32, 44, 54, 69, 70, 94, 113, 150, 161, 172, 206, 226, 271, 274, 297, 331, 361, 396, 426, 445, 456, 465, 511, 513, 542, 568, 608, 624, 635, 649, 660, 678, 696, 715, 769, 813, 825, 860, 910, 952, 959, 1003, 1018, 1032, 1057, 1065, 1072, 1104, 1135, 1154, 1179, 1198, 1232, 1238, 1263, 1276, 1293, 1309, 1317, 1324, 1341, 1363, 1403, 1419, 1431, 1442, 1464, 1482, 1493, 1515, 1590, 1598, 1691, 3048, 3088, 3104, 3116, 3145, 3156, 3165, 3174, 3241
Zero-point energy: 5.479 eV
Entropy at 298.15 K (vibrations below 60 cm^-1 counted as 60): 609.1 J/(mol K)
Rotational constants (GHz): 0.542, 0.144, 0.133